**Conformers of CN[C@@H]1C[C@@H](C(=O)OC)N[C@@H]1N, computed (isolated molecules, atoms numbered as in the SMILES, hydrogens last, machine-learned potential, ±0.004 eV)**

conformer: shape | energy above the lowest (eV)
1: C1-N2-C3-C4 -77°; C4-C5-C6-O7 103°; C5-C6-O8-C9 178°; N10-C11-N12-H26 83°; hydrogen bond N10-H···O7 2.24 Å | 0.000
2: C1-N2-C3-C4 -67°; C4-C5-C6-O7 110°; C5-C6-O8-C9 180°; N10-C11-N12-H26 42°; hydrogen bond N10-H···O7 2.23 Å | 0.010
3: C1-N2-C3-C4 -72°; C4-C5-C6-O7 116°; C5-C6-O8-C9 -179°; N10-C11-N12-H26 73° | 0.015
4: C1-N2-C3-C4 -177°; C4-C5-C6-O7 110°; C5-C6-O8-C9 179°; N10-C11-N12-H26 40°; hydrogen bond N10-H···O7 2.24 Å | 0.020
5: C1-N2-C3-C4 -172°; C4-C5-C6-O7 114°; C5-C6-O8-C9 -179°; N10-C11-N12-H26 -42° | 0.037